Heats of reaction (computed, gas phase, 298.15 K, ±0.8 kcal/mol):

{"reaction": "CC(=O)NCNS(=O)(=O)CC(C)(C)C + C (methane) → CC (ethane) + CC(=O)NCNS(=O)(=O)CC(C)C", "type": "exchange of groups with methane", "reaction_enthalpy_kcal_per_mol": 4.0, "delta_g_kcal_per_mol": 2.4}
{"reaction": "CC(=O)NCNS(=O)(=O)CC(C)(C)C + ClCl (chlorine) → CC(C)(C)CS(=O)(=O)NCNC(=O)CCl + Cl (hydrogen chloride)", "type": "chlorination of a saturated carbon", "reaction_enthalpy_kcal_per_mol": -25.8, "delta_g_kcal_per_mol": -24.3}
{"reaction": "CC(=O)NCNS(=O)(=O)CC(C)C + C (methane) → CC (ethane) + CCCS(=O)(=O)NCNC(C)=O", "type": "exchange of groups with methane", "reaction_enthalpy_kcal_per_mol": 3.5, "delta_g_kcal_per_mol": 2.1}
{"reaction": "CC(=O)NCNS(=O)(=O)CC(C)C + ClCl (chlorine) → CC(=O)NCNS(=O)(=O)C(Cl)C(C)C + Cl (hydrogen chloride)", "type": "chlorination of a saturated carbon", "reaction_enthalpy_kcal_per_mol": -26.7, "delta_g_kcal_per_mol": -25.8}